**Conformers of CN(C)[C@H]1C=C1C(F)(F)F (computed, isolated molecules, atoms numbered as in the SMILES, hydrogens last, from a machine-learned potential, ±0.1 kcal/mol)**

conformer: shape | ΔE (kcal/mol)
1: C1-N2-C4-C5 -155°; C5-C6-C7-F8 -121° | 0.00
2: C1-N2-C4-C5 91°; C5-C6-C7-F8 -123° | 0.21
3: C1-N2-C4-C5 -34°; C5-C6-C7-F8 -118° | 0.58